Computed positions (Å), relaxed molecules. Atoms in the order of the SMILES, hydrogens last

# CBCCCl

Bonds of each atom but hydrogen, with their lengths:
C1: B2 1.557, H6 1.091, H7 1.089, H8 1.097
B2: C1 1.557, C3 1.566, H9 1.198
C3: B2 1.566, C4 1.514, H10 1.090, H11 1.103
C4: C3 1.514, Cl5 1.794, H12 1.085, H13 1.086
Cl5: C4 1.794

Angles: C1–B2–C3 123°, B2–C3–C4 115°, C3–C4–Cl5 110°

atom  x (Å)   y (Å)   z (Å)
C1    0.266   -2.048  -0.242
B2    0.378   -0.512  -0.470
C3    0.044   0.540   0.641
C4    -0.351  1.911   0.135
Cl5   -1.896  1.802   -0.771
H6    1.147   -2.583  -0.600
H7    0.048   -2.348  0.782
H8    -0.558  -2.399  -0.876
H9    0.768   -0.110  -1.529
H10   -0.690  0.171   1.358
H11   0.985   0.641   1.207
H12   -0.521  2.630   0.930
H13   0.380   2.307   -0.564

# C=C(CO/C=C\C(=O)O)OC(C)=O

Bonds of each atom but hydrogen, with their lengths:
C1: C2 1.327, H14 1.079, H15 1.078
C2: C1 1.327, C3 1.499, O10 1.382
C3: C2 1.499, O4 1.427, H16 1.089, H17 1.091
O4: C3 1.427, C5 1.334
C5: O4 1.334, C6 1.341, H18 1.085
C6: C5 1.341, C7 1.464, H19 1.078
C7: C6 1.464, O8 1.207, O9 1.355
O8: C7 1.207
O9: C7 1.355, H20 0.966
O10: C2 1.382, C11 1.365
C11: O10 1.365, C12 1.491, O13 1.200
C12: C11 1.491, H21 1.087, H22 1.084, H23 1.090
O13: C11 1.200

Angles: C1–C2–C3 124°, C1–C2–O10 119°, C3–C2–O10 117°, C2–C3–O4 107°, C3–O4–C5 115°, O4–C5–C6 124°, C5–C6–C7 124°, C6–C7–O8 127°, C6–C7–O9 111°, O8–C7–O9 122°, C2–O10–C11 118°, O10–C11–C12 110°, O10–C11–O13 123°, C12–C11–O13 127°

C5=C6 Z: O4 and C7 on the same side

atom  x (Å)   y (Å)   z (Å)
C1    -2.286  -2.630  -0.356
C2    -1.288  -1.775  -0.174
C3    -0.486  -1.179  -1.291
O4    -0.248  0.189   -0.962
C5    0.581   0.828   -1.789
C6    1.097   2.041   -1.543
C7    0.887   2.790   -0.303
O8    0.306   2.418   0.688
O9    1.462   4.014   -0.380
O10   -1.015  -1.324  1.103
C11   0.291   -1.206  1.483
C12   0.401   -0.360  2.706
O13   1.193   -1.722  0.883
H14   -2.587  -2.905  -1.355
H15   -2.808  -3.056  0.486
H16   0.469   -1.692  -1.396
H17   -1.058  -1.252  -2.217
H18   0.818   0.319   -2.718
H19   1.720   2.490   -2.299
H20   1.291   4.437   0.471
H21   -0.386  -0.609  3.414
H22   1.381   -0.493  3.151
H23   0.269   0.677   2.397

# C=C(C)/C=C/C=C\COC

Bonds of each atom but hydrogen, with their lengths:
C1: C2 1.343, H11 1.082, H12 1.081
C2: C1 1.343, C3 1.500, C4 1.455
C3: C2 1.500, H13 1.088, H14 1.092, H15 1.089
C4: C2 1.455, C5 1.348, H16 1.086
C5: C4 1.348, C6 1.451, H17 1.082
C6: C5 1.451, C7 1.342, H18 1.085
C7: C6 1.342, C8 1.498, H19 1.084
C8: C7 1.498, O9 1.418, H20 1.090, H21 1.094
O9: C8 1.418, C10 1.412
C10: O9 1.412, H22 1.095, H23 1.094, H24 1.085

Angles: C1–C2–C3 121°, C1–C2–C4 120°, C3–C2–C4 119°, C2–C4–C5 125°, C4–C5–C6 122°, C5–C6–C7 127°, C6–C7–C8 127°, C7–C8–O9 112°, C8–O9–C10 112°

C4=C5 E: C2 and C6 on opposite sides
C6=C7 Z: C5 and C8 on the same side

atom  x (Å)   y (Å)   z (Å)
C1    3.347   -1.533  1.558
C2    2.453   -0.728  0.961
C3    2.884   0.372   0.037
C4    1.032   -0.917  1.213
C5    0.045   -0.170  0.680
C6    -1.356  -0.412  0.969
C7    -2.402  0.284   0.496
C8    -2.349  1.461   -0.429
O9    -3.047  1.218   -1.639
C10   -2.367  0.298   -2.466
H11   3.026   -2.325  2.222
H12   4.409   -1.418  1.394
H13   3.968   0.397   -0.050
H14   2.462   0.232   -0.960
H15   2.545   1.342   0.399
H16   0.767   -1.725  1.888
H17   0.301   0.640   0.010
H18   -1.558  -1.244  1.635
H19   -3.401  -0.025  0.781
H20   -2.853  2.313   0.027
H21   -1.319  1.757   -0.647
H22   -1.375  0.676   -2.735
H23   -2.249  -0.674  -1.979
H24   -2.962  0.179   -3.366

# N#CC[C@@H]1NC(=O)[C@H]1[SiH3]

Bonds of each atom but hydrogen, with their lengths:
N1: C2 1.156
C2: N1 1.156, C3 1.463
C3: C2 1.463, C4 1.523, H10 1.090, H11 1.090
C4: C3 1.523, N5 1.458, C8 1.555, H12 1.092
N5: C4 1.458, C6 1.373, H13 1.007
C6: N5 1.373, O7 1.200, C8 1.539
O7: C6 1.200
C8: C4 1.555, C6 1.539, Si9 1.876, H14 1.091
Si9: C8 1.876, H15 1.475, H16 1.472, H17 1.475

Angles: N1–C2–C3 177°, C2–C3–C4 111°, C3–C4–N5 114°, C3–C4–C8 115°, N5–C4–C8 88°, C4–N5–C6 95°, N5–C6–O7 133°, N5–C6–C8 92°, O7–C6–C8 135°, C4–C8–C6 85°, C4–C8–Si9 117°, C6–C8–Si9 114°

atom  x (Å)   y (Å)   z (Å)
N1    0.135   -2.290  -3.250
C2    -0.309  -1.489  -2.545
C3    -0.818  -0.492  -1.603
C4    0.178   -0.261  -0.474
N5    0.365   -1.410  0.404
C6    -0.080  -0.779  1.539
O7    -0.159  -1.121  2.686
C8    -0.374  0.513   0.756
Si9   0.618   1.999   1.328
H10   -1.003  0.440   -2.137
H11   -1.762  -0.848  -1.191
H12   1.115   0.131   -0.874
H13   0.890   -2.261  0.282
H14   -1.440  0.737   0.695
H15   2.033   1.592   1.414
H16   0.131   2.460   2.638
H17   0.482   3.079   0.332